# Proton affinities, computed (isolated molecules, 298.15 K, ±0.02 eV)

## O=C(O)N(F)CCO

| ion formed | atom | proton affinity (eV) |
| --- | --- | --- |
| OCCN(F)C(O)=[OH+] | O | 8.848 |

## NCc1nccc(Cl)n1

| ion formed | atom | proton affinity (eV) |
| --- | --- | --- |
| NCc1nc(Cl)cc[nH+]1 | N | 9.690 |
| [NH3+]Cc1nccc(Cl)n1 | N | 9.617 |
| NCc1nccc(Cl)[nH+]1 | N | 9.562 |

## CCc1cocc1OC

| ion formed | atom | proton affinity (eV) |
| --- | --- | --- |
| CCc1cocc1[OH+]C | O | 7.997 |